**Calculated bond strengths (isolated molecules, 298.15 K, machine-learned potential, ±0.5 kcal/mol)**

**OCCC1CCSN1**

bond: radicals formed; bond dissociation enthalpy (kcal/mol)
O-H: [O]CCC1CCSN1 + [H]; 107.2
C-H: OC[CH]C1CCSN1 + [H]; 100.9
C-H: OCCC1[CH]CSN1 + [H]; 98.7
C-O: [OH] + [CH2]CC1CCSN1; 96.6
C-H: OCC[C]1CCSN1 + [H]; 94.8
C-H: O[CH]CC1CCSN1 + [H]; 93.7
C-H: OCCC1C[CH]SN1 + [H]; 91.8
C-C: [CH2]O + [CH2]C1CCSN1; 89.8
C-C: [CH2]CO + [CH]1CCSN1; 88.6
N-H: OCCC1CCS[N]1 + [H]; 78.3

**OCCC1CNCOC1**

O-H: [O]CCC1CNCOC1 + [H]; 104.9
C-H: OC[CH]C1CNCOC1 + [H]; 98.5
N-H: OCCC1C[N]COC1 + [H]; 97.6
C-H: OCC[C]1CNCOC1 + [H]; 96.3
C-H: OCCC1[CH]OCNC1 + [H]; 95.9
C-H: OCCC1[CH]NCOC1 + [H]; 94.7
C-O: [OH] + [CH2]CC1CNCOC1; 94.2
C-H: OCCC1CN[CH]OC1 + [H]; 94.1
C-H: O[CH]CC1CNCOC1 + [H]; 91.4
C-C: [CH2]CO + [CH]1CNCOC1; 90.4
C-C: [CH2]O + [CH2]C1CNCOC1; 85.7

**OCCC1COC1**

O-H: [O]CCC1COC1 + [H]; 105.1
C-H: OCC[C]1COC1 + [H]; 99.5
C-H: OC[CH]C1COC1 + [H]; 98.7
C-H: O[CH]CC1COC1 + [H]; 94.9
C-H: OCCC1[CH]OC1 + [H]; 94.6
C-O: [OH] + [CH2]CC1COC1; 94.2
C-C: [CH2]CO + [CH]1COC1; 91.6
C-C: [CH2]O + [CH2]C1COC1; 85.7

**OCCC1CSC2NCCC12**

O-H: [O]CCC1CSC2NCCC12 + [H]; 106.0
C-H: OC[CH]C1CSC2NCCC12 + [H]; 99.3
C-H: OCCC1CSC2NCC[C]12 + [H]; 98.3
C-H: OCCC1CSC2NC[CH]C12 + [H]; 97.1
C-H: OCC[C]1CSC2NCCC12 + [H]; 96.9
C-H: O[CH]CC1CSC2NCCC12 + [H]; 94.7
N-H: OCCC1CSC2[N]CCC12 + [H]; 94.0
C-O: [OH] + [CH2]CC1CSC2NCCC12; 93.9
C-H: OCCC1[CH]SC2NCCC12 + [H]; 92.4
C-H: OCCC1CSC2N[CH]CC12 + [H]; 92.1
C-H: OCCC1CS[C]2NCCC21 + [H]; 91.6
C-C: [CH2]CO + [CH]1CSC2NCCC12; 87.9
C-C: [CH2]O + [CH2]C1CSC2NCCC12; 85.9

**OCCC1Cc2cccnc2C1**

C-H: OCCC1Cc2c[c]cnc2C1 + [H]; 113.1
C-H: OCCC1Cc2[c]ccnc2C1 + [H]; 111.4
C-H: OCCC1Cc2cc[c]nc2C1 + [H]; 107.7
O-H: [O]CCC1Cc2cccnc2C1 + [H]; 105.0
C-H: OC[CH]C1Cc2cccnc2C1 + [H]; 99.6
C-H: OCC[C]1Cc2cccnc2C1 + [H]; 96.1
C-H: O[CH]CC1Cc2cccnc2C1 + [H]; 94.9
C-O: [OH] + [CH2]CC1Cc2cccnc2C1; 94.3
C-H: OCCC1[CH]c2ncccc2C1 + [H]; 88.3
C-H: OCCC1[CH]c2cccnc2C1 + [H]; 87.1
C-C: [CH2]CO + [CH]1Cc2cccnc2C1; 87.0
C-C: [CH2]O + [CH2]C1Cc2cccnc2C1; 86.7